## Bonds broken and formed (calculated, gas phase, 298.15 K, bond dissociation enthalpies in kcal/mol, ±0.5 kcal/mol)

CC(=O)OC1CCC(S)CC1 + Br → CBr + O=COC1CCC(S)CC1: ΔH 12.3 kcal/mol
  broken: C-C in CC(=O)OC1CCC(S)CC1 93.9, Br-H in Br 87.2
  formed: C-Br in CBr 70.2, C-H in O=COC1CCC(S)CC1 98.6